**Calculated conformers (gas phase, atoms numbered as in the SMILES, hydrogens last, ±0.1 kcal/mol)**

**Cc1cscc1C(N)=O**

conformer,shape,energy above the lowest (kcal/mol)
1,C5-C6-C7-N8 -24°; C6-C7-N8-H15 -173°,0.00
2,C5-C6-C7-N8 172°; C6-C7-N8-H15 -172°,1.16

**C=C[C@](O)(C#N)COC**

conformer,shape,energy above the lowest (kcal/mol)
1,C1-C2-C3-O4 132°; C2-C3-O4-H13 162°; C2-C3-C7-O8 -170°; C3-C7-O8-C9 -180°; hydrogen bond O4-H···O8 2.15 Å,0.00
2,C1-C2-C3-O4 3°; C2-C3-O4-H13 81°; C2-C3-C7-O8 -70°; C3-C7-O8-C9 -175°; hydrogen bond O4-H···O8 2.15 Å,1.76
3,C1-C2-C3-O4 -135°; C2-C3-O4-H13 170°; C2-C3-C7-O8 -173°; C3-C7-O8-C9 -179°; hydrogen bond O4-H···O8 2.17 Å,1.86
4,C1-C2-C3-O4 116°; C2-C3-O4-H13 -50°; C2-C3-C7-O8 -53°; C3-C7-O8-C9 -95°,2.10
5,C1-C2-C3-O4 -8°; C2-C3-O4-H13 -62°; C2-C3-C7-O8 56°; C3-C7-O8-C9 176°,2.29

**CCO[C@H]1CC[C@H](C(C)(C)CO)c2scnc2CN1C(F)F**

conformer,shape,energy above the lowest (kcal/mol)
1,C1-C2-O3-C4 -71°; C2-O3-C4-C5 165°; C6-C7-C8-C9 171°; C7-C8-C11-O12 55°; C8-C11-O12-H42 72°,0.00
2,C1-C2-O3-C4 178°; C2-O3-C4-C5 125°; C6-C7-C8-C9 44°; C7-C8-C11-O12 66°; C8-C11-O12-H42 -66°; hydrogen bond O12-H···N19 1.97 Å,0.68
3,C1-C2-O3-C4 -75°; C2-O3-C4-C5 113°; C6-C7-C8-C9 55°; C7-C8-C11-O12 -55°; C8-C11-O12-H42 174°,2.58
4,C1-C2-O3-C4 -179°; C2-O3-C4-C5 88°; C6-C7-C8-C9 168°; C7-C8-C11-O12 179°; C8-C11-O12-H42 176°,3.60
5,C1-C2-O3-C4 123°; C2-O3-C4-C5 -66°; C6-C7-C8-C9 58°; C7-C8-C11-O12 85°; C8-C11-O12-H42 -77°,4.05

**CN(/C=C\P(C)C)CC(C)(C)C**

conformer,shape,energy above the lowest (kcal/mol)
1,C1-N2-C3-C4 10°; C3-C4-P5-C6 -130°; C1-N2-C8-C9 -89°; N2-C8-C9-C10 60°,0.00
2,C1-N2-C3-C4 9°; C3-C4-P5-C6 -128°; C1-N2-C8-C9 -89°; N2-C8-C9-C10 179°,0.00
3,C1-N2-C3-C4 -160°; C3-C4-P5-C6 -130°; C1-N2-C8-C9 -100°; N2-C8-C9-C10 61°,1.16
4,C1-N2-C3-C4 -39°; C3-C4-P5-C6 -61°; C1-N2-C8-C9 110°; N2-C8-C9-C10 61°,1.76